**Calculated proton affinities of OC1CCC(S)C1 (isolated molecules, 298.15 K, ±0.019 eV)**

| ion formed | atom | proton affinity (eV) |
| --- | --- | --- |
| [OH2+]C1CCC(S)C1 | O | 8.720 |
| OC1CCC([SH2+])C1 | S | 8.716 |